Vibrations, computed (gas phase, harmonic)

CN(C)C[C@H](O)C=O, C5H11NO2

Vibrational wavenumbers, cm⁻¹: 59, 67, 108, 170, 232, 251, 262, 372, 392, 412, 454, 481, 576, 621, 848, 897, 952, 1062, 1070, 1075, 1092, 1125, 1150, 1188, 1218, 1293, 1304, 1312, 1343, 1375, 1409, 1438, 1448, 1472, 1495, 1496, 1509, 1511, 1520, 1782, 2952, 2964, 2968, 2983, 3023, 3070, 3084, 3091, 3131, 3134, 3689
Zero-point energy: 102.8 kcal/mol
Entropy at 298.15 K (vibrations below 60 cm^-1 counted as 60): 398.0 J/(mol K)
Rotational constants (GHz): 3.654, 1.121, 1.048

C=C/C=C(/CCl)C(=O)SC, C7H9ClOS

Vibrational wavenumbers, cm⁻¹: 28, 61, 76, 117, 124, 133, 166, 224, 257, 280, 320, 385, 445, 507, 551, 632, 681, 721, 748, 759, 906, 936, 949, 957, 982, 992, 1034, 1048, 1162, 1179, 1254, 1292, 1317, 1355, 1376, 1459, 1467, 1478, 1495, 1629, 1676, 1714, 3066, 3095, 3133, 3146, 3158, 3167, 3169, 3223, 3248
Zero-point energy: 90.5 kcal/mol
Entropy at 298.15 K (vibrations below 60 cm^-1 counted as 60): 456.8 J/(mol K)
Rotational constants (GHz): 1.028, 0.735, 0.469

c1cc2c(cn1)CC[C@H]1CCOC[C@H]21, C12H15NO

Vibrational wavenumbers, cm⁻¹: 64, 90, 180, 188, 232, 255, 337, 349, 363, 407, 413, 432, 482, 484, 550, 581, 621, 659, 746, 790, 804, 844, 861, 879, 890, 946, 955, 976, 992, 1010, 1019, 1022, 1078, 1090, 1119, 1139, 1141, 1170, 1194, 1195, 1208, 1222, 1244, 1257, 1270, 1280, 1306, 1315, 1325, 1329, 1348, 1375, 1379, 1382, 1400, 1410, 1424, 1446, 1482, 1486, 1500, 1501, 1510, 1529, 1604, 1640, 2972, 2976, 2980, 3002, 3022, 3025, 3029, 3072, 3078, 3081, 3111, 3117, 3146, 3174, 3202
Zero-point energy: 158.3 kcal/mol
Entropy at 298.15 K (vibrations below 60 cm^-1 counted as 60): 424.9 J/(mol K)
Rotational constants (GHz): 1.421, 0.515, 0.391

c1cc2c(cn1)CC[C@H]1CCOC[C@@H]21, C12H15NO

Vibrational wavenumbers, cm⁻¹: 79, 97, 174, 200, 218, 273, 324, 341, 358, 392, 423, 456, 508, 532, 555, 612, 624, 663, 754, 781, 818, 838, 849, 872, 883, 946, 965, 974, 986, 998, 1010, 1038, 1047, 1071, 1086, 1133, 1147, 1159, 1184, 1202, 1208, 1229, 1232, 1262, 1267, 1283, 1301, 1311, 1328, 1341, 1357, 1373, 1379, 1383, 1398, 1416, 1426, 1448, 1481, 1486, 1495, 1509, 1516, 1526, 1611, 1641, 2989, 2992, 3012, 3022, 3034, 3038, 3041, 3074, 3082, 3087, 3106, 3110, 3147, 3168, 3186
Zero-point energy: 158.5 kcal/mol
Entropy at 298.15 K (vibrations below 60 cm^-1 counted as 60): 421.3 J/(mol K)
Rotational constants (GHz): 1.514, 0.509, 0.413

O=C(O)N(C(=O)c1noc(Cl)n1)c1nnc(CO)s1, C7H4ClN5O5S

Vibrational wavenumbers, cm⁻¹: 24, 31, 50, 64, 76, 100, 108, 126, 160, 202, 214, 228, 243, 261, 319, 344, 360, 374, 396, 446, 484, 501, 570, 578, 626, 633, 678, 682, 716, 729, 766, 787, 812, 852, 882, 935, 993, 1018, 1022, 1057, 1090, 1141, 1197, 1235, 1244, 1248, 1272, 1293, 1326, 1402, 1439, 1499, 1517, 1531, 1542, 1553, 1583, 1769, 1862, 3028, 3082, 3129, 3863
Zero-point energy: 84.8 kcal/mol
Entropy at 298.15 K (vibrations below 60 cm^-1 counted as 60): 558.6 J/(mol K)
Rotational constants (GHz): 0.808, 0.150, 0.138

CC(C)(C)O/N=C(/c1ccc(C(F)F)cc1S)S(N)(=O)=O, C12H16F2N2O3S2

Vibrational wavenumbers, cm⁻¹: 18, 26, 32, 39, 55, 76, 86, 124, 133, 145, 162, 194, 199, 202, 214, 226, 252, 258, 262, 275, 317, 330, 345, 356, 359, 403, 425, 432, 446, 456, 469, 476, 505, 508, 525, 572, 581, 642, 661, 682, 713, 732, 782, 785, 842, 881, 884, 907, 929, 936, 941, 965, 968, 986, 996, 1034, 1052, 1066, 1096, 1115, 1118, 1123, 1167, 1210, 1227, 1248, 1278, 1288, 1297, 1303, 1322, 1383, 1405, 1405, 1408, 1425, 1427, 1429, 1476, 1494, 1494, 1504, 1506, 1524, 1528, 1602, 1606, 1629, 1654, 2681, 3043, 3044, 3048, 3085, 3120, 3125, 3127, 3136, 3138, 3141, 3196, 3211, 3214, 3502, 3612
Zero-point energy: 174.4 kcal/mol
Entropy at 298.15 K (vibrations below 60 cm^-1 counted as 60): 651.0 J/(mol K)
Rotational constants (GHz): 0.441, 0.141, 0.128